Conformers, computed (isolated molecules, atoms numbered as in the SMILES, hydrogens last, ±0.004 eV)

C[Si](C)(C)[C@@]1(CC[C@@H]2CCN[C@@H]2S(C)(=O)=O)CCNC1

conformer  shape                                                                                             relative energy (eV)
1          C1-Si2-C5-C6 -77°; Si2-C5-C6-C7 53°; C5-C6-C7-C8 172°; C6-C7-C8-C9 -70°; N11-C12-S13-C14 50°      0.000
2          C1-Si2-C5-C6 54°; Si2-C5-C6-C7 173°; C5-C6-C7-C8 179°; C6-C7-C8-C9 -68°; N11-C12-S13-C14 50°      0.010
3          C1-Si2-C5-C6 -90°; Si2-C5-C6-C7 66°; C5-C6-C7-C8 -179°; C6-C7-C8-C9 -64°; N11-C12-S13-C14 161°    0.054
4          C1-Si2-C5-C6 -167°; Si2-C5-C6-C7 -51°; C5-C6-C7-C8 -175°; C6-C7-C8-C9 -168°; N11-C12-S13-C14 57°  0.065
5          C1-Si2-C5-C6 68°; Si2-C5-C6-C7 -171°; C5-C6-C7-C8 -175°; C6-C7-C8-C9 52°; N11-C12-S13-C14 69°     0.098

C[Si](C)(C)[C@@]1(CC[C@@H]2CCN[C@H]2S(C)(=O)=O)CCNC1

conformer  shape                                                                                               relative energy (eV)
1          C1-Si2-C5-C6 -173°; Si2-C5-C6-C7 -173°; C5-C6-C7-C8 -178°; C6-C7-C8-C9 -175°; N11-C12-S13-C14 58°   0.000
2          C1-Si2-C5-C6 -52°; Si2-C5-C6-C7 -173°; C5-C6-C7-C8 -177°; C6-C7-C8-C9 -172°; N11-C12-S13-C14 -166°  0.033
3          C1-Si2-C5-C6 67°; Si2-C5-C6-C7 -173°; C5-C6-C7-C8 180°; C6-C7-C8-C9 -178°; N11-C12-S13-C14 -65°     0.055
4          C1-Si2-C5-C6 -78°; Si2-C5-C6-C7 54°; C5-C6-C7-C8 180°; C6-C7-C8-C9 -66°; N11-C12-S13-C14 61°        0.062
5          C1-Si2-C5-C6 -173°; Si2-C5-C6-C7 -174°; C5-C6-C7-C8 -176°; C6-C7-C8-C9 -63°; N11-C12-S13-C14 61°    0.072

C[Si](C)(C)[C@@]1(CC[C@H]2CCN[C@H]2S(C)(=O)=O)CCNC1

conformer  shape                                                                                           relative energy (eV)
1          C1-Si2-C5-C6 76°; Si2-C5-C6-C7 -52°; C5-C6-C7-C8 -170°; C6-C7-C8-C9 70°; N11-C12-S13-C14 -50°   0.000
2          C1-Si2-C5-C6 175°; Si2-C5-C6-C7 176°; C5-C6-C7-C8 -179°; C6-C7-C8-C9 165°; N11-C12-S13-C14 57°  0.069
3          C1-Si2-C5-C6 -77°; Si2-C5-C6-C7 56°; C5-C6-C7-C8 167°; C6-C7-C8-C9 60°; N11-C12-S13-C14 56°     0.078
4          C1-Si2-C5-C6 62°; Si2-C5-C6-C7 -66°; C5-C6-C7-C8 180°; C6-C7-C8-C9 73°; N11-C12-S13-C14 -74°    0.100
5          C1-Si2-C5-C6 75°; Si2-C5-C6-C7 -47°; C5-C6-C7-C8 -64°; C6-C7-C8-C9 175°; N11-C12-S13-C14 -161°  0.111

C[Si](C)(C)[C@@]1(CCO)CC[C@H](NC(=O)N[C@H]2CCCOCC2)C1

conformer  shape                                                                                                                               relative energy (eV)
1          C1-Si2-C5-C6 -172°; Si2-C5-C6-C7 -168°; C5-C6-C7-O8 -68°; C6-C7-O8-H37 -62°; C10-C11-N12-C13 172°; hydrogen bond N12-H···O8 2.01 Å  0.000
2          C1-Si2-C5-C6 66°; Si2-C5-C6-C7 -82°; C5-C6-C7-O8 -88°; C6-C7-O8-H37 174°; C10-C11-N12-C13 79°; hydrogen bond N12-H···O8 2.13 Å      0.100
3          C1-Si2-C5-C6 173°; Si2-C5-C6-C7 175°; C5-C6-C7-O8 178°; C6-C7-O8-H37 58°; C10-C11-N12-C13 166°                                      0.123
4          C1-Si2-C5-C6 -57°; Si2-C5-C6-C7 -56°; C5-C6-C7-O8 -59°; C6-C7-O8-H37 -180°; C10-C11-N12-C13 166°                                    0.186
5          C1-Si2-C5-C6 47°; Si2-C5-C6-C7 54°; C5-C6-C7-O8 173°; C6-C7-O8-H37 -59°; C10-C11-N12-C13 78°                                        0.257

C[Si](C)(C)C1(CCO)CCCCC1

conformer  shape                                                                                                           relative energy (eV)
1          C1-Si2-C5-C6 -39°; Si2-C5-C6-C7 -68°; C5-C6-C7-O8 74°; C6-C7-O8-H27 180°; Si2 on C5 equatorial; C6 on C5 axial  0.000
2          C1-Si2-C5-C6 -80°; Si2-C5-C6-C7 61°; C5-C6-C7-O8 -78°; C6-C7-O8-H27 -67°; Si2 on C5 equatorial; C6 on C5 axial  0.008
3          C1-Si2-C5-C6 49°; Si2-C5-C6-C7 168°; C5-C6-C7-O8 177°; C6-C7-O8-H27 177°                                        0.193
4          C1-Si2-C5-C6 -49°; Si2-C5-C6-C7 -168°; C5-C6-C7-O8 -174°; C6-C7-O8-H27 -60°                                     0.196
5          C1-Si2-C5-C6 170°; Si2-C5-C6-C7 163°; C5-C6-C7-O8 69°; C6-C7-O8-H27 174°                                        0.213

C[Si](C)(C)C1(CCc2cnncn2)CCCC1

conformer  shape                                                                      relative energy (eV)
1          C1-Si2-C5-C6 67°; Si2-C5-C6-C7 -174°; C5-C6-C7-C8 179°; C6-C7-C8-C9 89°    0.000
2          C1-Si2-C5-C6 54°; Si2-C5-C6-C7 174°; C5-C6-C7-C8 180°; C6-C7-C8-C9 93°     0.000
3          C1-Si2-C5-C6 -47°; Si2-C5-C6-C7 -54°; C5-C6-C7-C8 -174°; C6-C7-C8-C9 89°   0.016
4          C1-Si2-C5-C6 173°; Si2-C5-C6-C7 173°; C5-C6-C7-C8 -179°; C6-C7-C8-C9 166°  0.045
5          C1-Si2-C5-C6 68°; Si2-C5-C6-C7 -77°; C5-C6-C7-C8 173°; C6-C7-C8-C9 95°     0.047